Bond strengths, calculated (gas phase, 298.15 K, some bonds left out, ±0.4 kcal/mol)

Cc1nnc(C#N)s1

bond: radicals formed | bond dissociation enthalpy (kcal/mol)
C-H: [CH2]c1nnc(C#N)s1 + [H] | 91.2
C-C: [CH3] + N#Cc1nn[c]s1 | 108.8
C-C: Cc1nn[c]s1 + [C]#N | 128.1

Cc1nnc(C)[nH]1

C-H: [CH2]c1nnc(C)[nH]1 + [H] | 91.6
C-C: [CH3] + Cc1nn[c][nH]1 | 111.7